Computed electron affinities of radicals (gas phase, 298.15 K, ±0.5 kcal/mol)

radical,anion,electron affinity (kcal/mol)
O=C[CH]C(O)CC1CC1,O=C[CH-]C(O)CC1CC1,52.7
[O]C(CC=O)CC1CC1,O=CCC([O-])CC1CC1,57.4
O=C[CH]C(O)C[N+](=O)[O-],O=C[CH-]C(O)C[N+](=O)[O-],64.8
[O]C(CC=O)C[N+](=O)[O-],O=CCC([O-])C[N+](=O)[O-],72.7
[O]S(=O)(=O)OCC(O)CC(F)(F)F,O=S(=O)([O-])OCC(O)CC(F)(F)F,122.2
[O]S(=O)(=O)OCC(O)CF,O=S(=O)([O-])OCC(O)CF,121.6
[O]C(C[N+](=O)[O-])CC(F)(F)F,O=[N+]([O-])CC([O-])CC(F)(F)F,73.5
[O]C(CCO)C[N+](=O)[O-],O=[N+]([O-])CC([O-])CCO,75.7